**Conformers (calculated, gas phase, atoms numbered as in the SMILES, hydrogens last, machine-learned potential, ±0.1 kcal/mol)**

**CSCC(=O)/C=C\CO**

conformer: shape, relative energy (kcal/mol)
1: C1-S2-C3-C4 66°; S2-C3-C4-O5 -101°; C3-C4-C6-C7 163°; C6-C7-C8-O9 70°; C7-C8-O9-H19 -71°; hydrogen bond O9-H···O5 1.97 Å, 0.00
2: C1-S2-C3-C4 65°; S2-C3-C4-O5 -108°; C3-C4-C6-C7 -167°; C6-C7-C8-O9 -66°; C7-C8-O9-H19 71°; hydrogen bond O9-H···O5 1.94 Å, 0.32
3: C1-S2-C3-C4 66°; S2-C3-C4-O5 -102°; C3-C4-C6-C7 168°; C6-C7-C8-O9 -161°; C7-C8-O9-H19 73°, 1.74

**CSCC(=O)/C=C/CS**

1: C1-S2-C3-C4 65°; S2-C3-C4-O5 -104°; C3-C4-C6-C7 180°; C6-C7-C8-S9 -117°; C7-C8-S9-H19 58°, 0.00
2: C1-S2-C3-C4 65°; S2-C3-C4-O5 -104°; C3-C4-C6-C7 177°; C6-C7-C8-S9 116°; C7-C8-S9-H19 -57°, 0.11
3: C1-S2-C3-C4 66°; S2-C3-C4-O5 -96°; C3-C4-C6-C7 -2°; C6-C7-C8-S9 -118°; C7-C8-S9-H19 59°, 0.33
4: C1-S2-C3-C4 67°; S2-C3-C4-O5 -97°; C3-C4-C6-C7 1°; C6-C7-C8-S9 117°; C7-C8-S9-H19 -55°, 0.43
5: C1-S2-C3-C4 66°; S2-C3-C4-O5 -104°; C3-C4-C6-C7 177°; C6-C7-C8-S9 -1°; C7-C8-S9-H19 -65°, 0.64

**CSCC(=O)/C=C\CS**

1: C1-S2-C3-C4 66°; S2-C3-C4-O5 -100°; C3-C4-C6-C7 163°; C6-C7-C8-S9 94°; C7-C8-S9-H19 -71°, 0.00
2: C1-S2-C3-C4 66°; S2-C3-C4-O5 -105°; C3-C4-C6-C7 -166°; C6-C7-C8-S9 -93°; C7-C8-S9-H19 71°, 0.26
3: C1-S2-C3-C4 67°; S2-C3-C4-O5 -102°; C3-C4-C6-C7 170°; C6-C7-C8-S9 -120°; C7-C8-S9-H19 65°, 0.72
4: C1-S2-C3-C4 63°; S2-C3-C4-O5 -103°; C3-C4-C6-C7 174°; C6-C7-C8-S9 100°; C7-C8-S9-H19 65°, 1.41

**CSCC(=O)/C=C/CS(C)(=O)=O**

1: C1-S2-C3-C4 -69°; S2-C3-C4-O5 98°; C3-C4-C6-C7 -8°; C6-C7-C8-S9 -120°; C7-C8-S9-C10 59°, 0.00
2: C1-S2-C3-C4 65°; S2-C3-C4-O5 -107°; C3-C4-C6-C7 -163°; C6-C7-C8-S9 -105°; C7-C8-S9-C10 66°, 0.07
3: C1-S2-C3-C4 67°; S2-C3-C4-O5 -97°; C3-C4-C6-C7 1°; C6-C7-C8-S9 -117°; C7-C8-S9-C10 68°, 0.61
4: C1-S2-C3-C4 -64°; S2-C3-C4-O5 107°; C3-C4-C6-C7 178°; C6-C7-C8-S9 -120°; C7-C8-S9-C10 63°, 0.61
5: C1-S2-C3-C4 66°; S2-C3-C4-O5 -104°; C3-C4-C6-C7 178°; C6-C7-C8-S9 85°; C7-C8-S9-C10 56°, 0.82